## Bond dissociation enthalpies (calculated, gas phase, 298.15 K, ±0.5 kcal/mol)

### ClCOc1cccc(Cl)c1

bond,radicals formed,bond dissociation enthalpy (kcal/mol)
C-H,ClCOc1cc[c]c(Cl)c1 + [H],115.4
C-H,ClCOc1[c]c(Cl)ccc1 + [H],114.7
C-H,ClCOc1[c]ccc(Cl)c1 + [H],113.6
C-H,ClCOc1c[c]cc(Cl)c1 + [H],113.0
C-O,[O]CCl + Clc1c[c]ccc1,99.7
C-H,Cl[CH]Oc1cccc(Cl)c1 + [H],96.9
C-Cl,ClCOc1c[c]ccc1 + [Cl],96.6
C-Cl,[Cl] + [CH2]Oc1cccc(Cl)c1,82.4
C-O,[CH2]Cl + [O]c1cccc(Cl)c1,66.2

### Clc1cccc(OCBr)c1

bond,radicals formed,bond dissociation enthalpy (kcal/mol)
C-H,Clc1[c]ccc(OCBr)c1 + [H],115.5
C-H,Clc1[c]c(OCBr)ccc1 + [H],114.6
C-H,Clc1cc[c]c(OCBr)c1 + [H],113.6
C-H,Clc1c[c]cc(OCBr)c1 + [H],113.1
C-O,Clc1c[c]ccc1 + [O]CBr,99.9
C-H,Clc1cccc(O[CH]Br)c1 + [H],97.3
C-Cl,[Cl] + BrCOc1c[c]ccc1,96.6
C-Br,[CH2]Oc1cccc(Cl)c1 + [Br],68.2
C-O,[O]c1cccc(Cl)c1 + [CH2]Br,66.9